**Calculated vibrations (gas phase, harmonic)**

CN[C@H]1CC[C@H]2CCN(C(N)=O)[C@@H]21, C9H17N3O

Vibrational wavenumbers, cm⁻¹: 54, 88, 92, 130, 169, 201, 204, 236, 248, 306, 348, 395, 437, 466, 493, 509, 561, 599, 628, 668, 691, 763, 789, 833, 863, 898, 921, 935, 968, 974, 999, 1012, 1055, 1080, 1104, 1128, 1138, 1156, 1164, 1178, 1187, 1198, 1228, 1240, 1247, 1264, 1280, 1293, 1309, 1318, 1320, 1352, 1367, 1377, 1416, 1420, 1456, 1461, 1490, 1493, 1503, 1505, 1515, 1527, 1536, 1673, 1745, 2924, 2994, 2999, 3045, 3048, 3049, 3055, 3056, 3086, 3096, 3114, 3116, 3125, 3129, 3404, 3491, 3680
Zero-point energy: 168.1 kcal/mol
Entropy at 298.15 K (vibrations below 60 cm^-1 counted as 60): 455.4 J/(mol K)
Rotational constants (GHz): 1.029, 0.738, 0.452

CN[C@H]1CC[C@@H]2CCN(C(N)=O)[C@H]21, C9H17N3O

Vibrational wavenumbers, cm⁻¹: 73, 79, 92, 130, 159, 177, 204, 232, 237, 306, 361, 376, 414, 458, 490, 565, 587, 631, 661, 694, 725, 755, 801, 824, 834, 866, 900, 929, 953, 971, 981, 1012, 1048, 1080, 1106, 1123, 1133, 1158, 1170, 1183, 1186, 1209, 1214, 1238, 1255, 1264, 1295, 1301, 1303, 1324, 1334, 1369, 1374, 1386, 1395, 1409, 1458, 1464, 1486, 1497, 1504, 1504, 1511, 1529, 1535, 1649, 1755, 2947, 2992, 2997, 3047, 3050, 3052, 3060, 3064, 3077, 3102, 3104, 3113, 3120, 3126, 3442, 3525, 3651
Zero-point energy: 168.2 kcal/mol
Entropy at 298.15 K (vibrations below 60 cm^-1 counted as 60): 455.4 J/(mol K)
Rotational constants (GHz): 1.042, 0.754, 0.483

CN[C@H]1CC[C@H]2CCN[C@H]2[C@H](OC(F)(F)F)S1, C10H17F3N2OS

Vibrational wavenumbers, cm⁻¹: 35, 41, 55, 70, 90, 134, 174, 190, 200, 219, 230, 252, 256, 308, 324, 370, 387, 419, 431, 461, 473, 501, 556, 569, 627, 646, 659, 677, 692, 766, 779, 812, 837, 880, 897, 911, 937, 941, 965, 996, 1030, 1043, 1046, 1067, 1105, 1125, 1145, 1150, 1160, 1170, 1176, 1180, 1207, 1222, 1228, 1248, 1255, 1268, 1290, 1309, 1320, 1332, 1339, 1347, 1356, 1370, 1374, 1397, 1406, 1434, 1457, 1468, 1470, 1491, 1495, 1499, 1506, 1528, 1537, 2960, 2978, 2985, 3008, 3018, 3035, 3056, 3065, 3073, 3082, 3084, 3092, 3101, 3115, 3147, 3522, 3584
Zero-point energy: 176.1 kcal/mol
Entropy at 298.15 K (vibrations below 60 cm^-1 counted as 60): 536.7 J/(mol K)
Rotational constants (GHz): 0.513, 0.411, 0.275

CN[C@H]1CC[C@H]2CCN[C@H]2[C@@H](OC(F)(F)F)S1, C10H17F3N2OS

Vibrational wavenumbers, cm⁻¹: 38, 51, 61, 79, 91, 122, 127, 156, 173, 186, 219, 239, 260, 284, 287, 350, 390, 407, 440, 473, 482, 528, 560, 607, 632, 638, 662, 705, 716, 748, 760, 802, 810, 836, 867, 918, 943, 954, 967, 1004, 1008, 1020, 1059, 1066, 1099, 1120, 1132, 1155, 1156, 1179, 1193, 1197, 1205, 1221, 1238, 1259, 1265, 1272, 1294, 1304, 1313, 1316, 1337, 1346, 1355, 1372, 1391, 1401, 1410, 1416, 1461, 1474, 1481, 1496, 1500, 1503, 1504, 1529, 1530, 3014, 3016, 3026, 3045, 3060, 3064, 3070, 3081, 3087, 3093, 3099, 3107, 3111, 3120, 3129, 3533, 3549
Zero-point energy: 176.3 kcal/mol
Entropy at 298.15 K (vibrations below 60 cm^-1 counted as 60): 544.7 J/(mol K)
Rotational constants (GHz): 0.591, 0.335, 0.261

CN[C@H]1CC[C@@H]2CCN[C@H]2[C@H](OC(F)(F)F)S1, C10H17F3N2OS

Vibrational wavenumbers, cm⁻¹: 34, 40, 60, 80, 98, 126, 145, 167, 186, 196, 240, 259, 269, 277, 336, 358, 374, 424, 445, 458, 484, 511, 517, 570, 597, 626, 641, 652, 681, 767, 800, 817, 849, 856, 908, 913, 956, 963, 993, 1005, 1019, 1032, 1056, 1092, 1104, 1130, 1134, 1149, 1158, 1170, 1178, 1187, 1208, 1219, 1238, 1252, 1259, 1275, 1297, 1306, 1310, 1319, 1329, 1350, 1357, 1369, 1384, 1402, 1410, 1410, 1458, 1458, 1480, 1483, 1492, 1498, 1504, 1528, 1530, 2961, 2977, 2983, 3009, 3018, 3029, 3044, 3052, 3064, 3075, 3082, 3094, 3098, 3115, 3138, 3543, 3562
Zero-point energy: 175.9 kcal/mol
Entropy at 298.15 K (vibrations below 60 cm^-1 counted as 60): 540.8 J/(mol K)
Rotational constants (GHz): 0.478, 0.382, 0.235

CN[C@H]1CC[C@H]2CCN[C@H]2C1, C9H18N2

Vibrational wavenumbers, cm⁻¹: 75, 96, 108, 186, 200, 212, 270, 317, 362, 403, 430, 467, 485, 590, 632, 654, 791, 799, 836, 846, 863, 904, 933, 952, 966, 969, 1009, 1043, 1058, 1077, 1108, 1109, 1125, 1136, 1163, 1173, 1187, 1217, 1220, 1249, 1261, 1273, 1277, 1290, 1309, 1336, 1356, 1364, 1379, 1386, 1390, 1405, 1410, 1450, 1461, 1487, 1491, 1495, 1500, 1508, 1513, 1528, 1540, 2898, 2965, 3004, 3021, 3026, 3028, 3035, 3057, 3062, 3064, 3073, 3075, 3076, 3086, 3112, 3126, 3520, 3531
Zero-point energy: 169.2 kcal/mol
Entropy at 298.15 K (vibrations below 60 cm^-1 counted as 60): 417.5 J/(mol K)
Rotational constants (GHz): 1.952, 0.765, 0.634